Enthalpies of homolysis, computed (gas phase, 298.15 K, from a machine-learned potential, ±2 kJ/mol)

COC(N)c1nn[nH]n1:

bond	radicals formed	enthalpy of homolysis (kJ/mol)
C-O	methoxy radical, C[O] + N[CH]c1nn[nH]n1	301
C-N	CO[CH]c1nn[nH]n1 + amino radical, [NH2]	332
C-H	CO[C](N)c1nn[nH]n1 + hydrogen atom, [H]	356
C-O	methyl radical, [CH3] + NC([O])c1nn[nH]n1	356
C-H	[CH2]OC(N)c1nn[nH]n1 + hydrogen atom, [H]	404
N-H	COC([NH])c1nn[nH]n1 + hydrogen atom, [H]	441
C-C	CO[CH]N + [c]1nn[nH]n1	453
N-H	COC(N)C1=N[N]N=N1 + hydrogen atom, [H]	465

CN(CCN)C(=O)CF:

bond	radicals formed	enthalpy of homolysis (kJ/mol)
C-C	[CH2]N(C)C(=O)CF + [CH2]N	321
C-C	CN([C]=O)CCN + [CH2]F	352
C-N	[CH2]CN(C)C(=O)CF + amino radical, [NH2]	366
C-N	methyl radical, [CH3] + NCC[N]C(=O)CF	370
C-H	CN(C[CH]N)C(=O)CF + hydrogen atom, [H]	377
C-N	C[N]CCN + O=[C]CF	380
C-N	C[N]C(=O)CF + [CH2]CN	384
C-H	[CH2]N(CCN)C(=O)CF + hydrogen atom, [H]	391
C-H	CN(CCN)C(=O)[CH]F + hydrogen atom, [H]	400
C-H	CN([CH]CN)C(=O)CF + hydrogen atom, [H]	401
N-H	CN(CC[NH])C(=O)CF + hydrogen atom, [H]	417
C-F	[CH2]C(=O)N(C)CCN + fluorine atom, [F]	445